Computed forces (±9 meV/Å), one bond to hydrogen stretched or pressed. Atoms in the order of the SMILES, hydrogens last

molecule                          bond     relaxed length (Å)  length (Å)  force on H, away from its neighbour (meV/Å)  energy above the relaxed shape (meV)
CS(=O)(=O)CC(=O)C[C@H](O)c1cccs1  C14–H27  1.076               1.184       -2866                                        170
O=C(CCCO)[C@H](O)F                O8–H18   0.969               0.892       4798                                         169
CO/C=C(\O)Cc1ccc(C#N)cc1          C9–H23   1.079               1.296       -4220                                        556
CS/C=C\OP(=O)(O)O                 C1–H10   1.086               1.194       -2632                                        157
C/C(=C/c1ccc(F)cc1)CC#N           C11–H23  1.088               1.002       3722                                         148
C=CCC[SiH2]c1ccc(C#N)cc1          C1–H14   1.081               1.296       -4194                                        554